Relaxed molecules, computed positions (pm). Atoms in the order of the SMILES, hydrogens last

COC[C@H]1C(=O)OC[C@H]1C(C)(C)C

atom,x (pm),y (pm),z (pm)
C1,81.8,-249.2,214.9
O2,23.8,-128.7,170.1
C3,-81.4,-152.5,79.5
C4,-147.7,-20.3,45.2
C5,-196.2,41.0,176.3
O6,-285.6,1.9,245.4
O7,-121.5,149.0,207.6
C8,-15.7,166.0,111.5
C9,-64.6,94.5,-14.3
C10,39.9,70.2,-124.7
C11,89.0,207.3,-172.4
C12,162.4,-10.7,-81.4
C13,-28.4,-0.1,-242.0
H14,7.7,-311.7,265.5
H15,124.5,-305.7,131.4
H16,160.8,-223.3,284.7
H17,-44.3,-202.8,-10.5
H18,-156.7,-217.2,125.7
H19,-235.1,-42.8,-15.7
H20,74.7,121.2,152.2
H21,-1.8,272.9,97.9
H22,-138.8,161.3,-59.5
H23,5.6,270.2,-204.0
H24,156.5,195.7,-257.1
H25,143.3,259.7,-93.7
H26,138.0,-113.2,-55.1
H27,212.6,34.4,4.0
H28,233.5,-13.4,-164.2
H29,-64.6,-99.2,-214.2
H30,41.7,-12.3,-324.7
H31,-113.4,58.0,-278.2

N#C[C@](O)(CBr)c1ccc(N)cc1

atom,x (pm),y (pm),z (pm)
N1,-208.9,-67.8,307.2
C2,-121.4,-90.9,235.4
C3,-7.4,-118.7,144.4
O4,-9.0,-253.3,104.3
C5,123.7,-83.8,215.6
Br6,154.2,-198.1,369.9
C7,-16.2,-31.0,21.0
C8,34.7,-76.8,-100.3
C9,34.0,5.0,-212.2
C10,-17.2,134.9,-205.3
N11,-12.6,218.9,-316.2
C12,-67.6,180.7,-83.4
C13,-67.3,98.4,28.3
H14,12.7,-306.9,181.5
H15,206.4,-100.4,147.4
H16,122.8,18.6,251.7
H17,73.3,-177.4,-107.3
H18,73.1,-31.9,-306.1
H19,-9.7,171.4,-404.8
H20,-80.7,292.8,-315.9
H21,-107.8,280.8,-76.2
H22,-108.9,135.2,121.1

FC(F)(F)Oc1cnc[nH]1

atom,x (pm),y (pm),z (pm)
F1,-122.6,-12.7,306.2
C2,-106.5,21.4,180.1
F3,-224.4,21.6,119.8
F4,-58.5,145.7,174.9
O5,-20.4,-68.0,124.7
C6,12.9,-44.2,-6.2
C7,-41.9,-85.6,-123.6
N8,34.8,-39.5,-228.1
C9,133.2,27.6,-173.4
N10,125.1,27.9,-37.5
H11,-130.3,-144.8,-138.3
H12,212.4,77.4,-226.3
H13,186.3,73.2,27.8

C=C[C@H](N/C=C/CF)C(C)=O

atom,x (pm),y (pm),z (pm)
C1,-110.1,-194.5,76.4
C2,-129.6,-89.6,-3.0
C3,-19.3,-16.6,-75.0
N4,-24.1,125.1,-52.9
C5,34.5,181.3,57.9
C6,75.7,117.8,168.8
C7,135.3,193.3,281.3
F8,272.5,166.4,292.5
C9,-27.1,-42.5,-225.8
C10,-30.1,-185.9,-270.4
O11,-30.5,49.9,-304.0
H12,-10.5,-232.8,95.3
H13,-192.5,-244.3,125.4
H14,-229.3,-50.3,-19.4
H15,77.1,-58.5,-42.0
H16,-20.6,178.3,-138.5
H17,43.9,289.1,51.9
H18,65.7,10.7,179.5
H19,124.7,300.7,266.4
H20,91.8,166.0,377.4
H21,-5.1,-191.3,-375.8
H22,38.1,-246.7,-211.3
H23,-130.3,-225.8,-254.8

CCOC(=O)OCF

atom,x (pm),y (pm),z (pm)
C1,66.0,171.0,-209.3
C2,96.8,63.2,-108.8
O3,-25.2,37.2,-36.4
C4,-14.4,-56.5,56.2
O5,83.4,-120.5,82.9
O6,-135.2,-68.9,115.6
C7,-138.6,-158.9,222.5
F8,-94.5,-96.6,335.6
H9,-11.2,138.1,-278.6
H10,31.6,261.4,-159.4
H11,155.7,194.7,-266.1
H12,129.6,-29.1,-156.1
H13,173.2,94.1,-37.7
H14,-74.3,-244.2,203.4
H15,-242.9,-185.2,236.2

COC(=O)CC(C)=S

atom,x (pm),y (pm),z (pm)
C1,-183.1,-78.9,-217.2
O2,-146.4,-90.6,-79.0
C3,-54.5,-1.9,-38.6
O4,-6.1,81.6,-110.4
C5,-22.6,-22.8,107.8
C6,79.5,74.7,160.2
C7,217.8,59.4,105.2
S8,39.5,186.8,270.2
H9,-258.8,-154.6,-233.7
H10,-222.4,20.3,-237.4
H11,-96.4,-96.5,-280.4
H12,14.4,-125.1,118.4
H13,-115.4,-15.3,164.0
H14,253.0,-42.6,122.0
H15,215.2,75.8,-2.6
H16,286.4,129.6,151.3